Conformers, calculated (gas phase, atoms numbered as in the SMILES, hydrogens last, from a machine-learned potential, ±0.1 kcal/mol)

C[Si](C)(C)[C@@H]1CCC[C@H]2CS[C@@H](OCc3ncns3)C[C@H]21

conformer  shape                                                                                ΔE (kcal/mol)
1          C1-Si2-C5-C6 51°; S11-C12-O13-C14 -72°; C12-O13-C14-C15 -80°; O13-C14-C15-N16 163°   0.00
2          C1-Si2-C5-C6 -70°; S11-C12-O13-C14 -69°; C12-O13-C14-C15 171°; O13-C14-C15-N16 169°  0.16
3          C1-Si2-C5-C6 48°; S11-C12-O13-C14 -70°; C12-O13-C14-C15 -76°; O13-C14-C15-N16 89°    1.38
4          C1-Si2-C5-C6 168°; S11-C12-O13-C14 -65°; C12-O13-C14-C15 -62°; O13-C14-C15-N16 -56°  2.03
5          C1-Si2-C5-C6 50°; S11-C12-O13-C14 -56°; C12-O13-C14-C15 92°; O13-C14-C15-N16 35°     3.86

CCC[C@@H](C)SC

conformer  shape                                                  ΔE (kcal/mol)
1          C1-C2-C3-C4 -57°; C2-C3-C4-C5 177°; C3-C4-S6-C7 172°   0.00
2          C1-C2-C3-C4 -177°; C2-C3-C4-C5 176°; C3-C4-S6-C7 -57°  0.04
3          C1-C2-C3-C4 -59°; C2-C3-C4-C5 -179°; C3-C4-S6-C7 -56°  0.07
4          C1-C2-C3-C4 175°; C2-C3-C4-C5 61°; C3-C4-S6-C7 168°    0.11
5          C1-C2-C3-C4 176°; C2-C3-C4-C5 67°; C3-C4-S6-C7 70°     0.12

Cc1ccc([P@@H]Cc2ccc(N)cc2)cc1

conformer  shape                                                                        ΔE (kcal/mol)
1          C4-C5-P6-C7 93°; C5-P6-C7-C8 49°; P6-C7-C8-C9 -95°; C10-C11-N12-H27 26°      0.00
2          C4-C5-P6-C7 -76°; C5-P6-C7-C8 -68°; P6-C7-C8-C9 97°; C10-C11-N12-H27 27°     0.50
3          C4-C5-P6-C7 100°; C5-P6-C7-C8 -66°; P6-C7-C8-C9 -78°; C10-C11-N12-H27 -155°  0.51
4          C4-C5-P6-C7 98°; C5-P6-C7-C8 -67°; P6-C7-C8-C9 99°; C10-C11-N12-H27 27°      0.54
5          C4-C5-P6-C7 -76°; C5-P6-C7-C8 -70°; P6-C7-C8-C9 94°; C10-C11-N12-H27 155°    0.56